# Reaction enthalpies from bond strengths (calculated, gas phase, 298.15 K, bond dissociation enthalpies in kJ/mol, from a machine-learned potential, ±2 kJ/mol)

C1=CC(c2ccccc2)CO1 + O -> OC1=CC(c2ccccc2)CO1 + [H][H]
Broken: C-H in C1=CC(c2ccccc2)CO1 485.4, O-H in O 496.4
Formed: C-O in OC1=CC(c2ccccc2)CO1 495.9, H-H in [H][H] 435.4
ΔH = 981.8 - 931.3 = 50.5 kJ/mol